## Deprotonation enthalpies, calculated (isolated molecules, 298.15 K, ±0.5 kcal/mol)

### O=C(C=CCO)C1CO1

ion formed: atom, deprotonation enthalpy (kcal/mol)
- O=C(C=CCO)[C-]1CO1: C, 361.9
- O=C(C=CC[O-])C1CO1: O, 362.8

### O=C(O)c1nc(O)co1

- O=C(O)c1nc([O-])co1: O, 332.0
- O=C([O-])c1nc(O)co1: O, 332.8